Computed bond strengths of NC(=O)c1cc(-c2ccccc2)ccn1 (isolated molecules, 298.15 K, from a machine-learned potential, ±0.6 kcal/mol)

bond: radicals formed; bond dissociation enthalpy (kcal/mol)
- C-C: NC(=O)c1c[c]ccn1 + phenyl radical ([c]1ccccc1); 118.2
- N-H: [NH]C(=O)c1cc(-c2ccccc2)ccn1 + hydrogen atom ([H]); 116.2
- C-H: NC(=O)c1[c]c(-c2ccccc2)ccn1 + hydrogen atom ([H]); 115.3
- C-H: NC(=O)c1cc(-c2ccccc2)[c]cn1 + hydrogen atom ([H]); 113.6
- C-H: NC(=O)c1cc(-c2cc[c]cc2)ccn1 + hydrogen atom ([H]); 113.1
- C-H: NC(=O)c1cc(-c2[c]cccc2)ccn1 + hydrogen atom ([H]); 113.0
- C-H: NC(=O)c1cc(-c2c[c]ccc2)ccn1 + hydrogen atom ([H]); 112.8
- C-H: NC(=O)c1cc(-c2ccccc2)c[c]n1 + hydrogen atom ([H]); 108.3
- C-N: amino radical ([NH2]) + O=[C]c1cc(-c2ccccc2)ccn1; 105.1
- C-C: N[C]=O + [c]1cc(-c2ccccc2)ccn1; 100.4